Computed bond lengths and angles (isolated molecules, atoms numbered as in the SMILES, hydrogens last):

**C[S@@](=O)[C@H]1CC[C@H](CC(=O)O)C1**

bond: length (Å)
- C1-S2: 1.797
- S2=O3: 1.483
- S2-C4: 1.814
- C4-C5: 1.545
- C5-C6: 1.533
- C6-C7: 1.528
- C7-C8: 1.515
- C8-C9: 1.503
- C9=O10: 1.203
- C9-O11: 1.350
- C7-C12: 1.528
- C12-C4: 1.535

angle: value (degrees)
- C1-S2-O3: 106.2
- C1-S2-C4: 96.2
- O3-S2-C4: 107.4
- S2-C4-C5: 110.3
- S2-C4-C12: 108.6
- C5-C4-C12: 106.1
- C4-C5-C6: 105.2
- C5-C6-C7: 103.5
- C6-C7-C8: 115.0
- C6-C7-C12: 102.2
- C8-C7-C12: 113.0
- C7-C8-C9: 113.3
- C8-C9-O10: 126.1
- C8-C9-O11: 111.4

**C[S@@](=O)[C@H]1CC[C@@H](CF)C1**

bond: length (Å)
- C1-S2: 1.796
- S2=O3: 1.486
- S2-C4: 1.818
- C4-C5: 1.543
- C5-C6: 1.527
- C6-C7: 1.528
- C7-C8: 1.504
- C8-F9: 1.392
- C7-C10: 1.533
- C10-C4: 1.540

angle: value (degrees)
- C1-S2-O3: 106.4
- C1-S2-C4: 97.6
- O3-S2-C4: 106.8
- S2-C4-C5: 108.3
- S2-C4-C10: 111.9
- C5-C4-C10: 106.2
- C4-C5-C6: 104.5
- C5-C6-C7: 102.8
- C6-C7-C8: 112.9
- C6-C7-C10: 103.1
- C8-C7-C10: 113.3
- C7-C8-F9: 110.0
- C7-C10-C4: 105.5

**C[S@@](=O)[C@@H]1CC[C@@H](F)C1**

bond: length (Å)
- C1-S2: 1.795
- S2=O3: 1.486
- S2-C4: 1.813
- C4-C5: 1.545
- C5-C6: 1.537
- C6-C7: 1.513
- C7-F8: 1.400
- C7-C9: 1.513
- C9-C4: 1.537

angle: value (degrees)
- C1-S2-O3: 106.7
- C1-S2-C4: 97.5
- O3-S2-C4: 106.4
- S2-C4-C5: 112.9
- S2-C4-C9: 108.5
- C5-C4-C9: 106.1
- C4-C5-C6: 105.4
- C5-C6-C7: 104.4
- C6-C7-F8: 108.7
- C6-C7-C9: 103.8
- F8-C7-C9: 108.3
- C7-C9-C4: 103.7

**C[S@@](=O)[C@@H]1CC[C@H](F)C1**

bond: length (Å)
- C1-S2: 1.797
- S2=O3: 1.482
- S2-C4: 1.804
- C4-C5: 1.533
- C5-C6: 1.527
- C6-C7: 1.516
- C7-F8: 1.397
- C7-C9: 1.529
- C9-C4: 1.543

angle: value (degrees)
- C1-S2-O3: 106.2
- C1-S2-C4: 96.7
- O3-S2-C4: 107.0
- S2-C4-C5: 110.0
- S2-C4-C9: 112.5
- C5-C4-C9: 105.7
- C4-C5-C6: 102.6
- C5-C6-C7: 102.9
- C6-C7-F8: 108.3
- C6-C7-C9: 105.3
- F8-C7-C9: 108.5
- C7-C9-C4: 105.7

**C[S@@](=O)[C@H]1CC[C@@H](F)C1**

bond: length (Å)
- C1-S2: 1.797
- S2=O3: 1.483
- S2-C4: 1.812
- C4-C5: 1.542
- C5-C6: 1.532
- C6-C7: 1.514
- C7-F8: 1.397
- C7-C9: 1.516
- C9-C4: 1.542

angle: value (degrees)
- C1-S2-O3: 106.2
- C1-S2-C4: 96.2
- O3-S2-C4: 106.8
- S2-C4-C5: 111.2
- S2-C4-C9: 109.5
- C5-C4-C9: 106.4
- C4-C5-C6: 104.8
- C5-C6-C7: 103.2
- C6-C7-F8: 108.1
- C6-C7-C9: 104.3
- F8-C7-C9: 108.7
- C7-C9-C4: 105.0

**C[S@@](=O)[C@@H]1CC[C@H](O)C1**

bond: length (Å)
- C1-S2: 1.792
- S2=O3: 1.494
- S2-C4: 1.814
- C4-C5: 1.543
- C5-C6: 1.531
- C6-C7: 1.528
- C7-O8: 1.410
- C7-C9: 1.530
- C9-C4: 1.546

angle: value (degrees)
- C1-S2-O3: 106.0
- C1-S2-C4: 98.3
- O3-S2-C4: 105.8
- S2-C4-C5: 112.3
- S2-C4-C9: 108.4
- C5-C4-C9: 106.1
- C4-C5-C6: 104.8
- C5-C6-C7: 103.5
- C6-C7-O8: 112.2
- C6-C7-C9: 102.3
- O8-C7-C9: 112.8
- C7-C9-C4: 105.0